Computed positions (Å) and forces (eV/Å, ±0.009), a distorted molecule. Atoms in the order of the SMILES, hydrogens last

## C=C[C@H](C[C@@H](C=C)C(F)(F)F)C(N)=O

Energy above the relaxed shape: 8.968 eV

26
positions, forces
C -2.141 -1.318 -0.628 -2.094 4.007 -0.900
C -1.535 -0.005 -0.824 -3.950 -1.096 2.162
C -0.044 0.237 -1.044 -3.773 1.547 -1.802
C 0.608 1.002 -0.032 -1.432 -2.264 3.850
C 0.497 0.363 1.490 -2.266 -5.184 -8.309
C 1.056 -1.062 1.181 7.242 4.405 2.192
C 0.703 -2.200 1.714 -1.428 1.661 -0.736
C 1.077 1.181 2.414 -8.693 1.348 5.901
F 0.193 2.420 2.492 2.754 -1.708 -0.750
F 0.842 0.732 3.701 0.653 0.033 -0.518
F 2.237 1.315 2.238 8.312 2.902 -0.658
C 0.297 0.645 -2.534 -11.800 -8.330 7.743
N -0.775 0.363 -3.281 -0.782 -0.235 -6.933
O 0.951 1.489 -2.720 11.293 10.888 -3.885
H -3.480 -1.357 -0.503 4.566 0.038 -0.244
H -1.605 -2.253 -0.824 -0.251 0.388 0.184
H -2.289 0.933 -0.515 2.206 -2.419 -1.118
H 0.212 -0.684 -1.087 2.607 -6.459 0.502
H 0.185 1.894 0.033 -1.755 4.191 0.168
H 1.551 1.116 -0.341 3.989 0.465 -0.466
H -0.449 -0.040 1.677 -2.260 1.254 0.653
H 2.314 -0.826 1.097 -3.226 -1.415 -0.763
H -0.297 -2.149 2.042 -1.042 -1.250 0.784
H 1.385 -2.954 1.609 0.850 -2.383 0.193
H -1.668 -0.261 -3.246 3.082 1.401 0.191
H -0.332 0.802 -4.272 -2.800 -1.779 2.562